# Isomers (calculated, gas phase, 298.15 K)

## C9H10N6O4S (±0.3 kcal/mol)

isomer,enthalpy above the lowest of these (kcal/mol)
NS(=O)(=O)c1nnoc1/N=C\[C@@H]1CNc2oncc2C1,0.0
NS(=O)(=O)c1nnoc1/N=C/[C@@H]1CNc2oncc2C1,2.1

## C8H11N3O (±0.5 kcal/mol)

isomer,enthalpy above the lowest of these (kcal/mol)
CC(C)c1nccc(C(N)=O)n1,0.0
CC(C)c1cnc(C(N)=O)cn1,5.3
C=Cc1cc(CN)cc(NO)n1,65.4
C=C[C@@H](C#N)N/C=C\NC(C)=O,47.6
C=C(C)c1cc(NC(C)=O)[nH]n1,25.6
CC(=O)N[C@@H](C)c1cnccn1,13.2
NCNC(=O)c1cccc(N)c1,5.0
CN(C)c1ccncc1NC=O,28.1
CC(C)(C)c1ncc(C=O)nn1,49.1
CCc1cnc(NC(C)=O)nc1,4.7
NNc1ccnc2c1CCOC2,47.2
CN1[C@@H]2[C@@H](C#N)[C@@H]2C[C@H]1C(N)=O,36.1

## C9H10O2S (±0.5 kcal/mol)

isomer,enthalpy above the lowest of these (kcal/mol)
O=C(O)[C@@H]1CC[C@H]1c1cccs1,0.0
C[S@@](=O)[C@H]1C=C(c2ccco2)C1,55.9

## C10H12FN3 (±0.6 kcal/mol)

isomer,enthalpy above the lowest of these (kcal/mol)
N#C[C@@](N)(CN)Cc1ccc(F)cc1,1.5
N#C[C@@](N)(CF)Cc1ccc(N)cc1,0.0

## C3H6ClN3O2 (±0.4 kcal/mol)

isomer,enthalpy above the lowest of these (kcal/mol)
CC(=O)NNC(=O)NCl,61.1
NC(=O)NC(=O)NCCl,0.0

## C6H10O3 (±0.19 kcal/mol)

isomer,enthalpy above the lowest of these (kcal/mol)
CC/C=C\C(=O)OCO,2.2
CC/C=C/C(=O)OCO,0.0

## C17H20FN3O2 (±0.3 kcal/mol)

isomer,enthalpy above the lowest of these (kcal/mol)
O=C(Nc1ccc2nnccc2c1)[C@@H]1CCCC[C@@H]1C[C@H](O)F,1.4
O=C(Nc1ccc2nnccc2c1)[C@@H]1CCCC[C@H]1C[C@@H](O)F,1.6
O=C(Nc1ccc2nnccc2c1)[C@@H]1CCCC[C@@H]1C[C@@H](O)F,1.5
O=C(Nc1ccc2nnccc2c1)[C@@H]1CCCC[C@H]1C[C@H](O)F,0.0

## C8H12O2S (±0.2 kcal/mol)

isomer,enthalpy above the lowest of these (kcal/mol)
O=C(/C=C(\O)S)CC1CCC1,0.0
O=C(/C=C(/O)S)CC1CCC1,6.3